Bond dissociation enthalpies of C#CCOc1ncon1, calculated (isolated molecules, 298.15 K, ±0.5 kcal/mol)

bond: radicals formed; bond dissociation enthalpy (kcal/mol)
C-O: C#C[CH2] + [O]c1ncon1; 59.3
C-H: C#C[CH]Oc1ncon1 + [H] (hydrogen atom); 88.2
C-O: C#CC[O] + [c]1ncon1; 110.9
C-H: C#CCOc1n[c]on1 + [H] (hydrogen atom); 119.1
C-C: [C]#C + [CH2]Oc1ncon1; 121.4
C-H: [C]#CCOc1ncon1 + [H] (hydrogen atom); 134.1